**Isomers (calculated, gas phase, 298.15 K)**

C4H7FN2O2 (±0.8 kJ/mol):

isomer,enthalpy above the lowest of these (kJ/mol)
NCC(=O)O/N=C\CF,0.0
NCC(=O)O/N=C/CF,1.7

C6H10N2O3S (±2 kJ/mol):

isomer,enthalpy above the lowest of these (kJ/mol)
COC(=O)[C@@]1(SC)N[C@@H]1C(N)=O,0.0
CCOc1n[nH]cc1S(C)(=O)=O,84.6

C16H24BN3O3 (±1.4 kJ/mol):

isomer,enthalpy above the lowest of these (kJ/mol)
CCO[C@@H]1CN[C@@H](/C=N/c2cccnc2)[C@@]2(B(O)O)CCC[C@H]12,0.0
CCO[C@@H]1CN[C@@H](/C=N/c2cccnc2)[C@@]2(B(O)O)CCC[C@@H]12,3.4
CCO[C@@H]1CN[C@@H](/C=N/c2cccnc2)[C@]2(B(O)O)CCC[C@H]12,9.9
CCO[C@@H]1CN[C@@H](/C=N\c2cccnc2)[C@@]2(B(O)O)CCC[C@@H]12,18.3